**Calculated deprotonation enthalpies (gas phase, 298.15 K, ±2 kJ/mol)**

**CCc1cccc(S(=O)(=O)NCO)c1**

ion formed                   atom  deprotonation enthalpy (kJ/mol)
CCc1cccc(S(=O)(=O)[N-]CO)c1  N     1418

**C#Cc1cccc(C)c1**

ion formed         atom  deprotonation enthalpy (kJ/mol)
[C-]#Cc1cccc(C)c1  C     1555